Computed reaction thermochemistry (isolated molecules, 298.15 K, machine-learned potential, ±3 kJ/mol)

reaction: type; ΔH (kJ/mol); Gibbs energy of reaction (kJ/mol); log10 K
C=C(C=COC(F)(F)F)[Si](C)(C)C + C → C=C(C)[Si](C)(C)C + C=COC(F)(F)F: exchange of groups with methane; 35.9; 23.2; -4.1
C=C(C=COC(F)(F)F)[Si](C)(C)C + O → C=C(C(O)COC(F)(F)F)[Si](C)(C)C: addition of water to the C=C bond; -38.0; 12.0; -2.1
C=C(C=COC(F)(F)F)[Si](C)(C)C + C=CC=C → C=C(C1CC=CCC1OC(F)(F)F)[Si](C)(C)C: Diels-Alder reaction with 1,3-butadiene; -157.9; -91.6; 16.0
C=C(C=COC(F)(F)F)[Si](C)(C)C + BrBr → C[Si](C)(C)C(Br)(C=COC(F)(F)F)CBr: addition of bromine to the C=C bond; -105.1; -54.8; 9.6